A relaxed molecule, calculated positions (Å). Atoms in the order of the SMILES, hydrogens last

30
C12H17N
C 0.15 0.43 3.18
C 0.31 0.50 1.66
C 0.87 -0.84 1.17
C 1.29 1.61 1.31
C -1.05 0.88 1.10
N -2.14 -0.10 0.88
C -1.58 0.64 -0.27
C -0.84 -0.06 -1.36
C -1.07 -1.40 -1.66
C -0.38 -2.03 -2.69
C 0.55 -1.32 -3.44
C 0.77 0.03 -3.17
C 0.07 0.66 -2.14
H -0.57 -0.34 3.46
H -0.21 1.38 3.58
H 1.10 0.20 3.66
H 0.19 -1.67 1.40
H 1.07 -0.84 0.11
H 1.80 -1.04 1.70
H 1.47 1.65 0.23
H 0.91 2.58 1.62
H 2.25 1.45 1.80
H -1.42 1.78 1.56
H -1.72 -1.03 0.88
H -2.26 1.40 -0.64
H -1.80 -1.96 -1.08
H -0.56 -3.07 -2.90
H 1.09 -1.81 -4.24
H 1.48 0.59 -3.76
H 0.24 1.70 -1.93

Bonds of each atom but hydrogen, with their lengths:
C1: C2 1.53, H14 1.09, H15 1.09, H16 1.09
C2: C1 1.53, C3 1.53, C4 1.52, C5 1.52
C3: C2 1.53, H17 1.10, H18 1.08, H19 1.09
C4: C2 1.52, H20 1.10, H21 1.09, H22 1.09
C5: C2 1.52, N6 1.48, C7 1.49, H23 1.08
N6: C5 1.48, C7 1.48, H24 1.02
C7: C5 1.49, N6 1.48, C8 1.49, H25 1.08
C8: C7 1.49, C9 1.39, C13 1.40
C9: C8 1.39, C10 1.39, H26 1.09
C10: C9 1.39, C11 1.39, H27 1.08
C11: C10 1.39, C12 1.39, H28 1.08
C12: C11 1.39, C13 1.40, H29 1.08
C13: C8 1.40, C12 1.40, H30 1.07

Aromatic bonds: C8:C9, C8:C13, C9:C10, C10:C11, C11:C12, C12:C13

SMILES: CC(C)(C)[C@@H]1N[C@@H]1c1ccccc1